Relaxed molecules, computed positions (Å). Atoms in no particular order

atom x y z
C1 -0.739 0.179 -0.502
H2 -0.518 1.112 -1.029
C3 -0.009 -0.946 -1.208
O4 -0.136 -2.149 -0.530
H5 -0.704 -0.613 1.472
O6 -0.577 -1.019 -2.510
C7 1.471 -0.673 -1.470
H8 1.144 0.856 2.347
O9 2.318 -1.507 -1.256
C10 -0.455 0.334 0.989
C11 1.006 0.656 1.284
H12 0.740 -2.561 -0.535
C13 -1.356 1.424 1.556
H14 -1.801 -0.022 -0.654
H15 -1.219 1.521 2.632
H16 -2.407 1.211 1.364
H17 -1.122 2.389 1.102
H18 1.674 -0.162 1.022
H19 1.323 1.549 0.740
H20 -0.339 -1.876 -2.874
H21 1.705 0.292 -1.943

SMILES: CC(C)CC(O)(O)C=O

atom x y z
H1 1.595 -1.248 -0.892
C2 0.320 -0.552 1.414
O3 -2.049 -0.130 -2.821
H4 -0.080 1.817 3.804
C5 -0.630 -2.174 -1.555
H6 0.253 -1.623 1.271
C7 0.141 1.383 2.839
C8 0.038 0.007 2.654
N9 -0.981 0.182 -2.284
C10 0.529 2.197 1.782
C11 0.804 1.639 0.538
O12 -0.540 1.308 -2.248
H13 -2.148 -1.733 -2.555
C14 0.701 0.263 0.348
H15 -0.256 -0.630 3.476
O16 -1.751 -2.527 -2.136
O17 0.074 -2.916 -0.935
H18 1.504 0.352 -1.648
H19 1.095 2.271 -0.289
H20 0.611 3.265 1.922
C21 0.996 -0.350 -0.995
N22 -0.223 -0.802 -1.690

SMILES: O=C(O)N(Cc1ccccc1)[N+](=O)[O-]